# Bond strengths, calculated (gas phase, 298.15 K, ±0.4 kcal/mol)

## CSC1CN(O)CCO1

bond: radicals formed | bond dissociation enthalpy (kcal/mol)
C-S: methyl radical ([CH3]) + ON1CCOC([S])C1 | 74.2
C-S: C[S] + ON1C[CH]OCC1 | 71.5
N-O: CSC1C[N]CCO1 + hydroxyl radical ([OH]) | 62.9
C-H: [CH2]SC1CN(O)CCO1 + hydrogen atom ([H]) | 95.6
C-H: CS[C]1CN(O)CCO1 + hydrogen atom ([H]) | 92.8
C-H: CSC1[CH]N(O)CCO1 + hydrogen atom ([H]) | 94.4
O-H: CSC1CN([O])CCO1 + hydrogen atom ([H]) | 75.8
C-H: CSC1CN(O)[CH]CO1 + hydrogen atom ([H]) | 96.3
C-H: CSC1CN(O)C[CH]O1 + hydrogen atom ([H]) | 97.9

## CC(O)C(N)=O

C-C: methyl radical ([CH3]) + NC(=O)[CH]O | 76.4
C-O: C[CH]C(N)=O + hydroxyl radical ([OH]) | 90.8
C-C: C[CH]O + N[C]=O | 84.8
C-N: CC(O)[C]=O + amino radical ([NH2]) | 100.6
C-H: [CH2]C(O)C(N)=O + hydrogen atom ([H]) | 102.3
C-H: C[C](O)C(N)=O + hydrogen atom ([H]) | 83.3
O-H: CC([O])C(N)=O + hydrogen atom ([H]) | 105.8
N-H: CC(O)C([NH])=O + hydrogen atom ([H]) | 112.8